Electron affinities of radicals, calculated (gas phase, 298.15 K, machine-learned potential, ±0.5 kcal/mol)

radical: anion, electron affinity (kcal/mol)
[CH2]C(=O)OCN(C)C(=O)CCl: [CH2-]C(=O)OCN(C)C(=O)CCl, 54.5
CC(=O)OCN(C)C(=O)[CH]Cl: CC(=O)OCN(C)C(=O)[CH-]Cl, 48.1
[CH2]C(=O)OCN(C)C(=O)CF: [CH2-]C(=O)OCN(C)C(=O)CF, 53.6
CC(=O)OCN(C)C(=O)[CH]F: CC(=O)OCN(C)C(=O)[CH-]F, 40.7
[CH2]C(=O)OCN(C)C(=O)CN: [CH2-]C(=O)OCN(C)C(=O)CN, 52.8
CC(=O)OCN(C)C(=O)[CH]N: CC(=O)OCN(C)C(=O)[CH-]N, 28.5
CC(=O)OCN(C)C(=O)C[NH]: CC(=O)OCN(C)C(=O)C[NH-], 33.0
[CH2]C(=O)OCN(C)C(=O)CO: [CH2-]C(=O)OCN(C)C(=O)CO, 54.9
CC(=O)OCN(C)C(=O)[CH]O: CC(=O)OCN(C)C(=O)[CH-]O, 33.7
CC(=O)OCN(C)C(=O)C[O]: CC(=O)OCN(C)C(=O)C[O-], 58.9
[CH2]C(=O)OCN(C)C(=O)CS(C)(=O)=O: [CH2-]C(=O)OCN(C)C(=O)CS(C)(=O)=O, 60.7
CC(=O)OCN(C)C(=O)[CH]S(C)(=O)=O: CC(=O)OCN(C)C(=O)[CH-]S(C)(=O)=O, 73.3
[CH2]S(=O)(=O)CC(=O)N(C)COC(C)=O: [CH2-]S(=O)(=O)CC(=O)N(C)COC(C)=O, 58.1
[CH2]C(=O)OCN(C)C(=O)C[N+](=O)[O-]: [CH2-]C(=O)OCN(C)C(=O)C[N+](=O)[O-], 59.3
[CH2]C(=O)OCN(C)C(C)=O: [CH2-]C(=O)OCN(C)C(C)=O, 51.6
[CH2]C(=O)N(C)COC(C)=O: [CH2-]C(=O)N(C)COC(C)=O, 44.6
CC(C)[CH]C(=O)N(C)CC#N: CC(C)[CH-]C(=O)N(C)CC#N, 46.2
CC(C)CC(=O)N(C)[CH]C#N: CC(C)CC(=O)N(C)[CH-]C#N, 42.3
CC(C)[CH]C(=O)N(C)CC(C)(C)C: CC(C)[CH-]C(=O)N(C)CC(C)(C)C, 36.4
CC(C)[CH]C(=O)N(C)CC(C)C: CC(C)[CH-]C(=O)N(C)CC(C)C, 35.6
CC(C)[CH]C(=O)N(C)CC(F)(F)F: CC(C)[CH-]C(=O)N(C)CC(F)(F)F, 42.0